Computed effects of one substituent (gas phase, 298.15 K, ±3 kJ/mol)

Bond dissociation enthalpy:

{"substituent": "4-methoxyphenyl", "molecule": "COc1ccc(C(C[N+](=O)[O-])OC(C)=O)cc1", "product": "COc1ccc([CH]OC(C)=O)cc1 + [CH2][N+](=O)[O-]", "bond_dissociation_enthalpy_kj_per_mol": 324.4}
{"substituent": "cyclopropyl", "molecule": "CC(=O)OC(C[N+](=O)[O-])C1CC1", "product": "CC(=O)O[CH]C1CC1 + [CH2][N+](=O)[O-]", "bond_dissociation_enthalpy_kj_per_mol": 367.7}
{"substituent": "isopropenyl", "molecule": "C=C(C)C(C[N+](=O)[O-])OC(C)=O", "product": "C=C(C)[CH]OC(C)=O + [CH2][N+](=O)[O-]", "bond_dissociation_enthalpy_kj_per_mol": 313.4}
{"substituent": "trifluoromethoxy", "molecule": "CC(=O)OC(C[N+](=O)[O-])OC(F)(F)F", "product": "CC(=O)O[CH]OC(F)(F)F + [CH2][N+](=O)[O-]", "bond_dissociation_enthalpy_kj_per_mol": 379.6}
{"substituent": "H", "molecule": "CC(=O)OCC[N+](=O)[O-]", "product": "[CH2]OC(C)=O + [CH2][N+](=O)[O-]", "bond_dissociation_enthalpy_kj_per_mol": 374.5}
{"substituent": "dimethylamino", "molecule": "CC(=O)OC(C[N+](=O)[O-])N(C)C", "product": "CC(=O)O[CH]N(C)C + [CH2][N+](=O)[O-]", "bond_dissociation_enthalpy_kj_per_mol": 359.1}
{"substituent": "methyl", "molecule": "CC(=O)OC(C)C[N+](=O)[O-]", "product": "C[CH]OC(C)=O + [CH2][N+](=O)[O-]", "bond_dissociation_enthalpy_kj_per_mol": 371.2}
{"substituent": "methylsulfonyl", "molecule": "CC(=O)OC(C[N+](=O)[O-])S(C)(=O)=O", "product": "CC(=O)O[CH]S(C)(=O)=O + [CH2][N+](=O)[O-]", "bond_dissociation_enthalpy_kj_per_mol": 374.7}

{"substituent": "tert-butyl", "molecule": "CC(C)(C)CCCCC(=O)OO", "product": "[CH2]C(C)(C)C + [CH2]CCC(=O)OO", "bond_dissociation_enthalpy_kj_per_mol": 375.0}
{"substituent": "methylsulfonyl", "molecule": "CS(=O)(=O)CCCCC(=O)OO", "product": "[CH2]S(C)(=O)=O + [CH2]CCC(=O)OO", "bond_dissociation_enthalpy_kj_per_mol": 391.7}
{"substituent": "formyl", "molecule": "O=CCCCCC(=O)OO", "product": "[CH2]C=O + [CH2]CCC(=O)OO", "bond_dissociation_enthalpy_kj_per_mol": 347.5}
{"substituent": "H", "molecule": "CCCCC(=O)OO", "product": "[CH3] + [CH2]CCC(=O)OO", "bond_dissociation_enthalpy_kj_per_mol": 377.5}
{"substituent": "chloro", "molecule": "O=C(CCCCCl)OO", "product": "[CH2]CCC(=O)OO + [CH2]Cl", "bond_dissociation_enthalpy_kj_per_mol": 373.1}
{"substituent": "methylthio", "molecule": "CSCCCCC(=O)OO", "product": "[CH2]SC + [CH2]CCC(=O)OO", "bond_dissociation_enthalpy_kj_per_mol": 343.5}
{"substituent": "vinyl", "molecule": "C=CCCCCC(=O)OO", "product": "[CH2]C=C + [CH2]CCC(=O)OO", "bond_dissociation_enthalpy_kj_per_mol": 314.9}
{"substituent": "carboxy", "molecule": "O=C(O)CCCCC(=O)OO", "product": "[CH2]C(=O)O + [CH2]CCC(=O)OO", "bond_dissociation_enthalpy_kj_per_mol": 361.6}

Deprotonation enthalpy:

{"substituent": "methoxycarbonyl", "molecule": "COC(=O)C(N)NC(=O)c1ccccc1", "product": "COC(=O)C(N)[N-]C(=O)c1ccccc1", "deprotonation_enthalpy_kj_per_mol": 1440.8}
{"substituent": "acetyl", "molecule": "CC(=O)C(N)NC(=O)c1ccccc1", "product": "CC(=O)C(N)[N-]C(=O)c1ccccc1", "deprotonation_enthalpy_kj_per_mol": 1442.0}
{"substituent": "methyl", "molecule": "CC(N)NC(=O)c1ccccc1", "product": "CC(N)[N-]C(=O)c1ccccc1", "deprotonation_enthalpy_kj_per_mol": 1460.5}
{"substituent": "benzyl", "molecule": "NC(Cc1ccccc1)NC(=O)c1ccccc1", "product": "NC(Cc1ccccc1)[N-]C(=O)c1ccccc1", "deprotonation_enthalpy_kj_per_mol": 1450.6}
{"substituent": "formyl", "molecule": "NC(C=O)NC(=O)c1ccccc1", "product": "NC(C=O)[N-]C(=O)c1ccccc1", "deprotonation_enthalpy_kj_per_mol": 1439.2}
{"substituent": "dimethylamino", "molecule": "CN(C)C(N)NC(=O)c1ccccc1", "product": "CN(C)C(N)[N-]C(=O)c1ccccc1", "deprotonation_enthalpy_kj_per_mol": 1456.9}
{"substituent": "acetoxy", "molecule": "CC(=O)OC(N)NC(=O)c1ccccc1", "product": "CC(=O)OC(N)[N-]C(=O)c1ccccc1", "deprotonation_enthalpy_kj_per_mol": 1431.6}
{"substituent": "ethyl", "molecule": "CCC(N)NC(=O)c1ccccc1", "product": "CCC(N)[N-]C(=O)c1ccccc1", "deprotonation_enthalpy_kj_per_mol": 1454.6}
{"substituent": "ethynyl", "molecule": "C#CC(N)NC(=O)c1ccccc1", "product": "C#CC(N)[N-]C(=O)c1ccccc1", "deprotonation_enthalpy_kj_per_mol": 1442.7}
{"substituent": "methylsulfonyl", "molecule": "CS(=O)(=O)C(N)NC(=O)c1ccccc1", "product": "CS(=O)(=O)C(N)[N-]C(=O)c1ccccc1", "deprotonation_enthalpy_kj_per_mol": 1398.3}
{"substituent": "phenyl", "molecule": "NC(NC(=O)c1ccccc1)c1ccccc1", "product": "NC([N-]C(=O)c1ccccc1)c1ccccc1", "deprotonation_enthalpy_kj_per_mol": 1441.8}
{"substituent": "H", "molecule": "NCNC(=O)c1ccccc1", "product": "NC[N-]C(=O)c1ccccc1", "deprotonation_enthalpy_kj_per_mol": 1464.5}
{"substituent": "vinyl", "molecule": "C=CC(N)NC(=O)c1ccccc1", "product": "C=CC(N)[N-]C(=O)c1ccccc1", "deprotonation_enthalpy_kj_per_mol": 1451.4}
{"substituent": "amino", "molecule": "NC(N)NC(=O)c1ccccc1", "product": "NC(N)[N-]C(=O)c1ccccc1", "deprotonation_enthalpy_kj_per_mol": 1459.5}
{"substituent": "methylthio", "molecule": "CSC(N)NC(=O)c1ccccc1", "product": "CSC(N)[N-]C(=O)c1ccccc1", "deprotonation_enthalpy_kj_per_mol": 1436.1}
{"substituent": "cyano", "molecule": "N#CC(N)NC(=O)c1ccccc1", "product": "N#CC(N)[N-]C(=O)c1ccccc1", "deprotonation_enthalpy_kj_per_mol": 1402.2}
{"substituent": "hydroxymethyl", "molecule": "NC(CO)NC(=O)c1ccccc1", "product": "NC(CO)[N-]C(=O)c1ccccc1", "deprotonation_enthalpy_kj_per_mol": 1434.4}
{"substituent": "aminomethyl", "molecule": "NCC(N)NC(=O)c1ccccc1", "product": "NCC(N)[N-]C(=O)c1ccccc1", "deprotonation_enthalpy_kj_per_mol": 1456.7}
{"substituent": "nitro", "molecule": "NC(NC(=O)c1ccccc1)[N+](=O)[O-]", "product": "NC([N-]C(=O)c1ccccc1)[N+](=O)[O-]", "deprotonation_enthalpy_kj_per_mol": 1404.0}
{"substituent": "carboxy", "molecule": "NC(NC(=O)c1ccccc1)C(=O)O", "product": "NC([N-]C(=O)c1ccccc1)C(=O)O", "deprotonation_enthalpy_kj_per_mol": 1391.2}
{"substituent": "cyclopropyl", "molecule": "NC(NC(=O)c1ccccc1)C1CC1", "product": "NC([N-]C(=O)c1ccccc1)C1CC1", "deprotonation_enthalpy_kj_per_mol": 1459.9}
{"substituent": "hydroxy", "molecule": "NC(O)NC(=O)c1ccccc1", "product": "NC(O)[N-]C(=O)c1ccccc1", "deprotonation_enthalpy_kj_per_mol": 1442.8}
{"substituent": "trifluoromethyl", "molecule": "NC(NC(=O)c1ccccc1)C(F)(F)F", "product": "NC([N-]C(=O)c1ccccc1)C(F)(F)F", "deprotonation_enthalpy_kj_per_mol": 1414.2}
{"substituent": "carbamoyl", "molecule": "NC(=O)C(N)NC(=O)c1ccccc1", "product": "NC(=O)C(N)[N-]C(=O)c1ccccc1", "deprotonation_enthalpy_kj_per_mol": 1428.4}
{"substituent": "isopropyl", "molecule": "CC(C)C(N)NC(=O)c1ccccc1", "product": "CC(C)C(N)[N-]C(=O)c1ccccc1", "deprotonation_enthalpy_kj_per_mol": 1452.9}
{"substituent": "acetamido", "molecule": "CC(=O)NC(N)NC(=O)c1ccccc1", "product": "CC(=O)NC(N)[N-]C(=O)c1ccccc1", "deprotonation_enthalpy_kj_per_mol": 1428.5}
{"substituent": "tert-butyl", "molecule": "CC(C)(C)C(N)NC(=O)c1ccccc1", "product": "CC(C)(C)C(N)[N-]C(=O)c1ccccc1", "deprotonation_enthalpy_kj_per_mol": 1448.1}
{"substituent": "fluoro", "molecule": "NC(F)NC(=O)c1ccccc1", "product": "NC(F)[N-]C(=O)c1ccccc1", "deprotonation_enthalpy_kj_per_mol": 1432.3}
{"substituent": "mercapto", "molecule": "NC(S)NC(=O)c1ccccc1", "product": "NC(S)[N-]C(=O)c1ccccc1", "deprotonation_enthalpy_kj_per_mol": 1432.1}
{"substituent": "methoxy", "molecule": "COC(N)NC(=O)c1ccccc1", "product": "COC(N)[N-]C(=O)c1ccccc1", "deprotonation_enthalpy_kj_per_mol": 1453.0}